Tautomers (computed, gas phase, 298.15 K, ±1.4 to 3 kJ/mol):

{"tautomer_a": "C=C(C)C1=CC(C=O)C=CN1", "tautomer_b": "CC(C)c1cc(C=O)ccn1", "delta_h_a_to_b_kj_per_mol": -126, "delta_g_a_to_b_kj_per_mol": -124}
{"tautomer_a": "CC(C)=C1C=C(C=O)C=CN1", "tautomer_b": "CC(C)c1cc(C=O)ccn1", "delta_h_a_to_b_kj_per_mol": -79, "delta_g_a_to_b_kj_per_mol": -75}
{"tautomer_a": "C=C(C)C1=CC(=CO)C=CN1", "tautomer_b": "CC(C)c1cc(C=O)ccn1", "delta_h_a_to_b_kj_per_mol": -119, "delta_g_a_to_b_kj_per_mol": -118}
{"tautomer_a": "O=NC(B(O)O)c1ccc2ccccc2c1", "tautomer_b": "ON=C(B(O)O)c1ccc2ccccc2c1", "delta_h_a_to_b_kj_per_mol": -76, "delta_g_a_to_b_kj_per_mol": -75}
{"tautomer_a": "CN(C)C1C=C([NH+]([O-])O)OC1", "tautomer_b": "CN(C)C1COC([N+](=O)[O-])C1", "delta_h_a_to_b_kj_per_mol": -154, "delta_g_a_to_b_kj_per_mol": -151}
{"tautomer_a": "CN(C)C1COC(=[N+]([O-])O)C1", "tautomer_b": "CN(C)C1COC([N+](=O)[O-])C1", "delta_h_a_to_b_kj_per_mol": -62, "delta_g_a_to_b_kj_per_mol": -61}
{"tautomer_a": "N#CC1CC(S)=C(O)O1", "tautomer_b": "N#CC1CC(S)C(=O)O1", "delta_h_a_to_b_kj_per_mol": -77, "delta_g_a_to_b_kj_per_mol": -77}
{"tautomer_a": "N#CC1CC(=S)C(O)O1", "tautomer_b": "N#CC1CC(S)C(=O)O1", "delta_h_a_to_b_kj_per_mol": -96, "delta_g_a_to_b_kj_per_mol": -95}
{"tautomer_a": "N#CC1C=C(S)C(O)O1", "tautomer_b": "N#CC1CC(S)C(=O)O1", "delta_h_a_to_b_kj_per_mol": -87, "delta_g_a_to_b_kj_per_mol": -85}
{"tautomer_a": "CC(=O)OC(N)=C(O)NCC(C)(C)C", "tautomer_b": "CC(=O)OC(N)C(=O)NCC(C)(C)C", "delta_h_a_to_b_kj_per_mol": -115, "delta_g_a_to_b_kj_per_mol": -116}
{"tautomer_a": "C=C(O)OC(=N)C(O)NCC(C)(C)C", "tautomer_b": "CC(=O)OC(N)C(=O)NCC(C)(C)C", "delta_h_a_to_b_kj_per_mol": -185, "delta_g_a_to_b_kj_per_mol": -188}
{"tautomer_a": "CC(=O)OC(N)C(O)=NCC(C)(C)C", "tautomer_b": "CC(=O)OC(N)C(=O)NCC(C)(C)C", "delta_h_a_to_b_kj_per_mol": -56, "delta_g_a_to_b_kj_per_mol": -57}
{"tautomer_a": "C=C(O)OC(N)C(=O)NCC(C)(C)C", "tautomer_b": "CC(=O)OC(N)C(=O)NCC(C)(C)C", "delta_h_a_to_b_kj_per_mol": -103, "delta_g_a_to_b_kj_per_mol": -110}
{"tautomer_a": "C=C(O)C1CCCC(CC)C1", "tautomer_b": "CCC1CCCC(C(C)=O)C1", "delta_h_a_to_b_kj_per_mol": -48, "delta_g_a_to_b_kj_per_mol": -50}
{"tautomer_a": "CCC1CCCC(=C(C)O)C1", "tautomer_b": "CCC1CCCC(C(C)=O)C1", "delta_h_a_to_b_kj_per_mol": -49, "delta_g_a_to_b_kj_per_mol": -49}
{"tautomer_a": "Cc1coc(=S)[nH]1", "tautomer_b": "Cc1coc(S)n1", "delta_h_a_to_b_kj_per_mol": 9, "delta_g_a_to_b_kj_per_mol": 7}